Enthalpies of isomers, calculated (isolated molecules, 298.15 K)

C13H21F3O2 (±0.3 kcal/mol)

isomer: enthalpy above the lowest of these (kcal/mol)
- C=C[C@H]1CCC[C@](CO)([C@H](C)CF)[C@H](C(F)F)O1: 5.2
- C=C[C@H]1CCC[C@](CO)([C@@H](C)CF)[C@H](C(F)F)O1: 3.0
- C=C[C@H]1CCC[C@](CO)([C@H](C)CF)[C@@H](C(F)F)O1: 1.8
- C=C[C@H]1CCC[C@](CO)([C@@H](C)CF)[C@@H](C(F)F)O1: 0.0

C12H18FN3O2 (±0.8 kcal/mol)

- CCO[C@]1(F)Cc2nncc(C(C)(C)CNO)c21: 96.6
- CCCC(=O)N(CC)Nc1cc(F)cnc1CO: 28.1
- COC(=O)[C@H]1c2c(ncn2C)N(C)[C@]1(F)C(C)C: 18.8
- CN(CF)c1ccc(OCCC(N)=O)c(CN)c1: 11.2
- CC(=O)N1CO[C@H](F)[C@H](C[C@@H]2NCC[C@H]2C#N)C1: 11.1
- C[C@]12C[C@H](N)CCC[C@@]1(C(N)=O)[C@@H](C#N)[C@H](F)O2: 0.0

C17H17N3O (±0.3 kcal/mol)

- C=Cn1cccc1/C=N\c1cc2c(c3c1COCC3)CN2: 5.1
- C=Cn1cccc1/C=N/c1cc2c(c3c1COCC3)CN2: 0.0

C15H27N3O4 (±0.3 kcal/mol)

- CO[C@]1([C@H](O/C=N/O)N2CCCC2)CNC[C@H]2C[C@@H](O)C[C@H]21: 1.2
- CO[C@]1([C@H](O/C=N/O)N2CCCC2)CNC[C@H]2C[C@H](O)C[C@H]21: 1.2
- CO[C@]1([C@H](O/C=N\O)N2CCCC2)CNC[C@H]2C[C@@H](O)C[C@@H]21: 0.4
- CO[C@]1([C@H](O/C=N\O)N2CCCC2)CNC[C@H]2C[C@H](O)C[C@@H]21: 0.0

C11H20N2O2 (±0.7 kcal/mol)

- CN(C)[C@]1(C#N)CCC[C@H](CCO)CO1: 38.3
- C1C[C@H]2CO[C@@H]3CCNC[C@H]3[C@H]2OCN1: 34.0
- CO[C@H]1CCN[C@]2(C=O)CCCCN[C@H]12: 33.0
- OC[C@]1(/N=C/N2CCCC2)CCCCO1: 22.9
- CN[C@H]1C[C@H]2OCCCCC[C@H]2N1C=O: 19.1
- CC(C)C[C@H](C(=O)NCC(N)=O)C1CC1: 0.0

C7H17N (±0.4 kcal/mol)

- CC[C@H](C)CN(C)C: 14.7
- CCCNCC(C)C: 8.6
- CCC[C@H](CC)CN: 5.5
- CC[C@H](C)CCCN: 5.3
- CCC(C)(C)CCN: 3.6
- CC(C)CC(C)(C)N: 0.0

C12H12O2 (±0.6 kcal/mol)

- C#CCC(=C)CO/C=C\c1ccco1: 60.0
- C=C(CO/C=C/C#CC)c1ccco1: 54.7
- C=C(C=O)CO/C=C\c1ccccc1: 9.8
- COC(=O)C#CCCc1ccccc1: 8.4
- COC(=O)CC#CCc1ccccc1: 7.1
- C#C[C@H](Cc1ccccc1)OC(C)=O: 4.3
- COC(=O)CC#Cc1ccc(C)cc1: 1.7
- CC(=O)OCC#Cc1ccc(C)cc1: 0.0

C11H20N2S (±0.2 kcal/mol)

- CN(C)[C@H]1CC[C@H]2N[C@@H]3SCC[C@H]3[C@@H]21: 12.3
- CN(C)[C@H]1CC[C@H]2N[C@@H]3SCC[C@H]3[C@H]21: 3.8
- CN(C)[C@H]1CC[C@H]2N[C@H]3SCC[C@H]3[C@@H]21: 1.5
- CN(C)[C@H]1CC[C@H]2N[C@H]3SCC[C@@H]3[C@H]21: 0.0